## Computed interaction energies (gas phase, molecules kept rigid in the shapes that they have in contact, zero with the same shapes far apart, ±0.4 kJ/mol)

### C[N+](C)(C)C and ClCl, H···Cl

distance (Å)  energy (kJ/mol)
2.48          -10
2.68          -16
2.88          -17
3.08          -16
3.28          -15
3.58          -12
3.88          -10
4.38          -7
4.88          -5
5.88          -2
6.88          -1
8.88          -1

### Clc1ccccc1 and c1ccc2[nH]ccc2c1, Cl···C

distance (Å)  energy (kJ/mol)
3.46          -14
3.66          -23
3.86          -25
4.06          -23
4.26          -21
4.56          -17
4.86          -13
5.36          -9
5.86          -6
6.86          -3
7.86          -1
9.86          0

### CC(=O)OC=N and CS, O···S

distance (Å)  energy (kJ/mol)
2.81          -11
3.01          -18
3.21          -20
3.41          -19
3.61          -17
3.91          -13
4.21          -10
4.71          -6
5.21          -4
6.21          -2
7.21          -1
9.21          0